Geometry (calculated, gas phase, Å, at the energy minimum)

34
C10H22OSi
C -2.5684 0.9856 1.8593
H -2.9243 0.1600 2.4756
H 4.0653 -0.6844 -0.1244
H 2.2656 -0.5352 -3.1948
C -3.5814 1.4242 0.7998
C 1.1630 0.1495 1.0560
C -1.3246 0.6349 1.0466
H -2.3322 1.8205 2.5264
H 3.7945 -2.3639 0.3440
C 3.6659 -1.6418 -0.4633
H -0.8075 2.6520 0.5188
H 1.2775 -3.8782 -0.7032
H 2.0372 0.0517 1.7063
H -0.6667 1.5471 -0.8428
C 1.1937 -3.1371 -1.4981
H -1.5152 -0.2968 0.5058
C 1.7023 -0.2309 -2.3110
H 2.0780 0.7469 -2.0063
H 0.1201 1.3753 2.4512
H 1.3576 0.9723 0.3592
O 0.9597 -1.0605 0.3452
H 1.7304 -3.5135 -2.3701
H 0.6581 -0.1134 -2.6043
H -0.2135 -0.3482 2.6032
C -0.0686 0.4592 1.8819
Si 1.8728 -1.4991 -0.9532
H -4.3422 2.0935 1.1983
C -2.7366 2.0853 -0.3159
H -4.0986 0.5485 0.4066
H 0.1402 -3.0465 -1.7640
H -2.9961 1.6716 -1.2895
H -2.9142 3.1581 -0.3720
H 4.2743 -1.9705 -1.3076
C -1.2660 1.7837 0.0362
SMILES: C[Si](C)(C)OCCC1CCCC1